Relaxed molecules, computed positions (Å). Atoms in the order of the SMILES, hydrogens last

# C=CC(=O)/C=C/[C@H](O)c1ccc([N+](=O)[O-])cc1

atom x y z
C1 1.631 -3.143 -3.721
C2 1.020 -3.719 -2.682
C3 0.168 -3.022 -1.691
O4 -0.403 -3.676 -0.833
C5 0.025 -1.544 -1.764
C6 -0.808 -0.917 -0.933
C7 -1.020 0.564 -0.908
O8 -0.232 1.152 -1.928
C9 -0.670 1.116 0.460
C10 -1.666 1.572 1.317
C11 -1.343 2.073 2.574
C12 -0.010 2.109 2.942
N13 0.344 2.644 4.264
O14 -0.568 3.025 4.982
O15 1.528 2.675 4.562
C16 1.007 1.664 2.108
C17 0.665 1.162 0.862
H18 1.557 -2.085 -3.922
H19 2.223 -3.730 -4.407
H20 1.102 -4.784 -2.510
H21 0.589 -0.979 -2.488
H22 -1.371 -1.498 -0.211
H23 -2.084 0.756 -1.090
H24 -0.349 2.103 -1.880
H25 -2.702 1.539 1.006
H26 -2.097 2.433 3.256
H27 2.030 1.709 2.444
H28 1.433 0.803 0.191

Double bonds: C1=C2, C3=O4, C5=C6, N13=O14
Aromatic bonds: C9:C10, C9:C17, C10:C11, C11:C12, C12:C16, C16:C17

Angles: C1–C2–C3 125°, C2–C3–O4 119°, C2–C3–C5 119°, O4–C3–C5 121°, C3–C5–C6 120°, C5–C6–C7 124°, C6–C7–O8 109°, C6–C7–C9 110°, O8–C7–C9 112°, C7–C9–C10 121°, C7–C9–C17 120°, C10–C9–C17 120°, C9–C10–C11 121°, C10–C11–C12 118°, C11–C12–N13 119°, C11–C12–C16 123°, N13–C12–C16 119°, C12–N13–O14 118°, C12–N13–O15 118°, O14–N13–O15 125°, C12–C16–C17 118°, C9–C17–C16 120°

C7 [C@H]: H23, O8, C9 anticlockwise seen from C6
C5=C6 E: C3 and C7 on opposite sides

# C=CC[C@H](CC#N)C(=O)O

atom x y z
C1 2.232 -1.530 -0.438
C2 1.309 -0.838 -1.105
C3 -0.124 -0.732 -0.685
C4 -0.487 0.700 -0.260
C5 0.353 1.201 0.918
C6 0.331 0.266 2.043
N7 0.326 -0.510 2.900
C8 -1.959 0.834 0.061
O9 -2.409 1.344 1.052
O10 -2.735 0.331 -0.919
H11 1.982 -2.066 0.468
H12 3.255 -1.576 -0.781
H13 1.592 -0.302 -2.005
H14 -0.317 -1.413 0.145
H15 -0.778 -1.021 -1.508
H16 -0.302 1.367 -1.107
H17 -0.016 2.165 1.259
H18 1.389 1.312 0.601
H19 -3.648 0.471 -0.639

Double bonds: C1=C2, C8=O9
Triple bond: C6#N7

Angles: C1–C2–C3 124°, C2–C3–C4 112°, C3–C4–C5 113°, C3–C4–C8 112°, C5–C4–C8 110°, C4–C5–C6 112°, C5–C6–N7 177°, C4–C8–O9 125°, C4–C8–O10 112°, O9–C8–O10 123°

C4 [C@H]: H16, C5, C8 anticlockwise seen from C3